# Geometry, calculated (gas phase, Å, at the energy minimum)

50
C19H27N3O
C 0.48 -1.23 -0.56
H -0.35 -1.85 -2.55
H -1.21 -3.06 0.89
H 1.77 5.17 -0.44
H -0.95 -0.88 2.15
H 1.84 -2.44 -3.56
C 0.34 3.00 0.31
C 1.12 -3.34 -1.67
C -3.16 -2.29 0.54
C 1.52 -3.43 -0.22
C 0.73 5.23 -0.73
H -3.63 -3.27 0.57
H -2.08 0.15 1.32
H 2.61 -0.48 2.77
C 0.22 6.30 -1.41
C 1.36 -1.95 1.82
C -0.96 -1.11 -0.02
H 0.82 -0.21 -0.73
C 1.56 -0.58 2.50
N -1.44 4.21 -0.75
H 1.01 -0.56 3.45
N -1.93 5.25 -1.42
C -0.15 4.17 -0.41
O -3.88 -1.41 -0.31
H 2.71 -1.82 -2.09
C 0.49 -1.98 -1.88
C -1.08 -0.26 1.26
C -1.14 6.26 -1.74
C 1.52 -1.99 0.31
H 0.83 7.14 -1.69
N -0.16 0.86 1.33
H 1.87 0.71 0.81
H -1.62 7.07 -2.28
H 1.39 3.00 0.58
H 0.79 -4.03 0.33
H -1.64 -2.99 -0.80
C -0.48 1.98 0.63
H 0.38 -2.36 2.08
H -1.50 -0.54 -0.79
C 1.23 0.68 1.70
H 2.50 -1.55 0.08
H 0.74 -4.21 -2.17
H -1.52 2.03 0.32
H -3.24 -1.85 1.53
H 2.08 -2.64 2.25
H 1.52 1.54 2.31
C 1.83 -2.29 -2.49
H -3.91 -1.80 -1.19
H 2.50 -3.91 -0.07
C -1.70 -2.44 0.13

Structure: OCC[C@H]1CN(/C=C/c2cccnn2)CCC[C@H]2C[C@@H]3C[C@@H]3[C@H]21

32
C15H16O
C 0.16 0.79 3.03
C -1.01 1.58 -2.66
H -1.37 1.04 4.52
C 0.35 -1.41 2.09
H -1.86 -0.86 -2.11
C -2.55 -0.19 -2.62
C -0.70 -1.85 2.89
C 2.34 -0.57 -1.04
C 0.16 0.83 -2.09
H -3.19 -0.76 -3.28
H 0.66 -0.10 -3.95
H -1.02 -2.88 2.84
H -0.11 1.56 -0.09
H 0.49 1.81 3.09
C -1.32 -0.97 3.77
H -3.17 0.32 -1.87
C 1.91 0.38 1.26
H -2.13 -1.31 4.40
H -0.66 2.35 -3.35
C 0.93 -0.00 -2.91
H 2.82 -0.20 1.48
H 2.14 1.42 1.50
C -0.89 0.35 3.84
H -1.57 2.06 -1.85
O -1.87 0.76 -3.42
H 0.82 -2.10 1.40
H 2.60 -1.34 -3.03
H 3.18 -1.11 -0.64
C 1.59 0.25 -0.20
C 2.01 -0.70 -2.39
C 0.50 0.94 -0.74
C 0.79 -0.09 2.15

Structure: COCc1cccc(Cc2ccccc2)c1

25
C10H13NO
H -1.60 -1.10 1.82
C 0.23 -0.89 -0.16
O 2.89 -1.76 0.10
H -3.06 2.05 -1.68
C 2.72 -0.57 0.26
H 0.24 -1.73 0.54
C -3.13 0.26 1.19
C -1.91 -0.41 1.06
C -1.53 0.69 -1.04
H 3.98 1.03 -0.37
C -2.74 1.36 -0.91
H 1.29 -1.92 -1.56
H -0.91 0.85 -1.91
N 0.47 -1.32 -1.54
C 1.35 0.06 0.25
H 1.36 0.93 -0.42
H -4.48 1.67 0.31
C 3.88 0.37 0.49
H 4.79 -0.20 0.62
H 3.70 1.00 1.36
H -0.31 -1.87 -1.87
C -3.54 1.15 0.21
H 1.16 0.46 1.25
H -3.74 0.09 2.06
C -1.10 -0.20 -0.05

Structure: CC(=O)C[C@H](N)c1ccccc1

16
C5H7FO3
H -0.10 1.39 0.59
F 1.06 2.51 -1.41
O 0.74 -0.74 1.87
H -0.23 -2.66 2.60
C -0.34 -1.14 1.53
C 0.51 0.20 -1.06
H 1.53 1.06 -2.73
H -1.26 1.31 -0.71
H -1.65 -1.16 -0.13
C -1.27 -0.43 0.58
C -0.56 0.71 -0.12
H -2.11 -0.07 1.16
H 2.45 1.06 -1.20
C 1.47 1.21 -1.65
O -0.88 -2.28 2.00
O 0.64 -0.97 -1.34

Structure: O=C(O)CCC(=O)CF

50
C15H27N5O3
H -2.22 -3.40 0.13
C -2.01 -2.34 -0.04
H -2.55 -1.79 0.74
C -4.09 -1.95 -1.45
N -4.55 -0.61 -1.10
H -4.45 -0.48 -0.10
H -3.90 0.36 -2.82
N -0.21 3.11 0.70
H -3.58 1.26 -1.34
H 0.88 1.94 2.47
H -4.52 -2.70 -0.78
H 2.49 -0.47 -1.50
H 4.37 -1.64 -0.73
C -1.32 0.19 -0.63
C 1.73 2.28 1.88
C -0.51 -2.09 0.08
C -2.55 -1.92 -1.40
O 3.03 0.65 3.74
H 3.61 1.39 1.27
H 3.76 0.11 4.05
N 2.32 -3.47 0.73
C -0.09 -0.68 -0.38
N 2.88 -0.22 -0.60
H -2.12 -2.58 -2.17
C 3.63 -1.31 -0.01
H 2.28 3.00 2.48
H -0.19 -2.20 1.12
C 2.59 1.07 1.50
H 1.67 3.85 0.35
C -2.21 -0.43 -1.70
H 1.72 -0.31 2.66
H -1.04 1.19 -0.94
H -0.64 2.20 0.87
O -0.73 3.50 -0.58
O 0.77 -0.12 0.62
H -4.44 -2.17 -2.46
C 1.23 2.88 0.55
H 2.56 2.21 -1.01
H -1.69 -0.35 -2.66
H 0.46 -0.76 -1.33
C 1.96 0.56 0.19
H 0.03 -2.84 -0.49
N 2.66 0.02 2.50
C 1.64 1.87 -0.54
H -1.87 0.28 0.31
C 2.87 -2.50 0.42
H 4.16 -0.94 0.87
C -3.59 0.26 -1.78
H 0.89 1.76 -1.32
H -1.14 4.34 -0.39

Structure: N#CCN[C@]1(O[C@H]2CC[C@H]3CNC[C@H]3C2)C[C@@H](NO)C[C@H]1NO